**Calculated vibrations (isolated molecules, harmonic)**

**CC(=O)N[C@H]1CCC[C@@H]2OCC[C@@H]2C1, C11H19NO2**

Harmonic vibrations (cm^-1): 45, 51, 63, 87, 101, 152, 204, 222, 248, 277, 321, 363, 368, 385, 398, 434, 474, 542, 584, 631, 646, 662, 728, 761, 828, 851, 881, 895, 916, 942, 955, 979, 992, 1013, 1018, 1059, 1065, 1067, 1085, 1105, 1126, 1145, 1162, 1184, 1196, 1236, 1251, 1257, 1266, 1283, 1302, 1308, 1323, 1341, 1350, 1362, 1387, 1392, 1398, 1401, 1406, 1411, 1419, 1425, 1480, 1481, 1487, 1492, 1494, 1505, 1513, 1528, 1546, 1732, 2956, 2996, 2998, 3019, 3031, 3043, 3053, 3055, 3056, 3068, 3070, 3077, 3083, 3098, 3114, 3125, 3142, 3146, 3648
Zero-point energy: 8.044 eV
Entropy at 298.15 K (vibrations below 60 cm^-1 counted as 60): 485.8 J/(mol K)
Rotational constants (GHz): 1.145, 0.486, 0.390

**CC(=O)N[C@H]1CCCC[C@@](C(=O)Nc2ccccc2)([N+](=O)[O-])C1, C16H21N3O4**

Harmonic vibrations (cm^-1): 15, 27, 38, 60, 73, 80, 87, 101, 114, 132, 143, 177, 185, 214, 236, 258, 270, 285, 316, 321, 354, 367, 380, 399, 414, 429, 448, 464, 513, 520, 533, 562, 621, 627, 639, 664, 698, 705, 726, 770, 771, 787, 817, 827, 851, 861, 871, 890, 915, 920, 934, 948, 988, 994, 1005, 1013, 1016, 1018, 1043, 1055, 1064, 1078, 1101, 1113, 1121, 1130, 1159, 1174, 1198, 1207, 1220, 1243, 1263, 1268, 1287, 1292, 1316, 1327, 1343, 1351, 1358, 1364, 1380, 1392, 1404, 1405, 1408, 1412, 1424, 1478, 1480, 1480, 1490, 1493, 1496, 1501, 1510, 1538, 1559, 1600, 1611, 1653, 1659, 1716, 1736, 3008, 3025, 3031, 3041, 3048, 3053, 3060, 3065, 3079, 3093, 3118, 3130, 3147, 3151, 3182, 3191, 3205, 3215, 3264, 3452, 3646
Zero-point energy: 9.950 eV
Entropy at 298.15 K (vibrations below 60 cm^-1 counted as 60): 636.2 J/(mol K)
Rotational constants (GHz): 0.323, 0.204, 0.148

**CC(=O)N[C@H]1CCCC[C@H](C(=O)c2nnsn2)CN1, C11H17N5O2S**

Harmonic vibrations (cm^-1): 27, 38, 54, 56, 72, 87, 90, 121, 152, 177, 201, 210, 242, 265, 282, 310, 337, 364, 366, 407, 428, 481, 497, 509, 526, 548, 605, 633, 636, 648, 688, 741, 770, 792, 792, 827, 850, 870, 878, 887, 913, 961, 973, 1000, 1013, 1025, 1042, 1056, 1062, 1087, 1102, 1129, 1154, 1167, 1201, 1203, 1206, 1245, 1266, 1275, 1292, 1303, 1312, 1334, 1342, 1357, 1374, 1385, 1399, 1402, 1408, 1420, 1444, 1464, 1477, 1482, 1490, 1498, 1498, 1506, 1510, 1523, 1545, 1740, 1778, 2979, 3008, 3027, 3040, 3051, 3051, 3063, 3066, 3072, 3087, 3092, 3095, 3100, 3127, 3161, 3537, 3608
Zero-point energy: 7.996 eV
Entropy at 298.15 K (vibrations below 60 cm^-1 counted as 60): 578.8 J/(mol K)
Rotational constants (GHz): 0.429, 0.288, 0.197

**CC(=O)N[C@H]1CCCC[C@@H](/C(C)=N/c2ccc3c[nH]nc3c2)CC1, C19H26N4O**

Harmonic vibrations (cm^-1): 22, 23, 27, 51, 57, 59, 76, 77, 91, 122, 145, 169, 197, 202, 225, 233, 241, 249, 284, 331, 348, 364, 368, 382, 392, 419, 431, 440, 454, 484, 504, 531, 544, 580, 592, 612, 620, 635, 655, 669, 694, 746, 756, 771, 785, 796, 810, 828, 837, 840, 849, 874, 898, 926, 948, 958, 967, 970, 979, 994, 1008, 1026, 1034, 1040, 1059, 1065, 1070, 1104, 1120, 1131, 1137, 1146, 1155, 1164, 1180, 1208, 1220, 1231, 1252, 1258, 1264, 1276, 1296, 1297, 1310, 1322, 1335, 1351, 1358, 1369, 1371, 1394, 1396, 1399, 1403, 1404, 1405, 1424, 1426, 1428, 1480, 1482, 1484, 1487, 1488, 1492, 1493, 1494, 1496, 1508, 1513, 1518, 1536, 1543, 1594, 1680, 1715, 1735, 2997, 3010, 3022, 3026, 3032, 3039, 3043, 3049, 3052, 3055, 3067, 3076, 3079, 3088, 3101, 3106, 3114, 3141, 3145, 3148, 3185, 3200, 3202, 3270, 3648, 3671
Zero-point energy: 11.733 eV
Entropy at 298.15 K (vibrations below 60 cm^-1 counted as 60): 665.3 J/(mol K)
Rotational constants (GHz): 0.820, 0.078, 0.076